**Isomers (calculated, isolated molecules, 298.15 K)**

**C16H21NO3S2 (±1.3 kJ/mol)**

isomer,enthalpy above the lowest of these (kJ/mol)
O=S(=O)(c1ccccc1)[C@@]12O[C@H]3CCCC[C@@H]3C[C@@H]1NCS2,0
O=S(=O)(c1ccccc1)[C@@]12O[C@@H]3CCCC[C@H]3C[C@@H]1NCS2,7
O=S(=O)(c1ccccc1)[C@@]12O[C@@H]3CCCC[C@@H]3C[C@H]1NCS2,41
O=S(=O)(c1ccccc1)[C@@]12O[C@@H]3CCCC[C@H]3C[C@H]1NCS2,48

**C12H26N2O2SSi (±1.2 kJ/mol)**

isomer,enthalpy above the lowest of these (kJ/mol)
COC(=O)[C@@H]1C[C@@H](SC)CN[C@H]([Si](C)(C)C)[C@@H]1N,0
COC(=O)[C@@H]1C[C@@H](SC)CN[C@@H]([Si](C)(C)C)[C@@H]1N,1
COC(=O)[C@@H]1C[C@@H](SC)CN[C@@H]([Si](C)(C)C)[C@H]1N,4
COC(=O)[C@@H]1C[C@@H](SC)CN[C@H]([Si](C)(C)C)[C@H]1N,9

**C5H7NO2 (±1.5 kJ/mol)**

isomer,enthalpy above the lowest of these (kJ/mol)
OCCc1ncco1,0
OCc1cc[nH]c1O,1
NC(=O)[C@@H]1C=C(O)C1,36
CC(=O)COCC#N,55
C#CCC(=O)OCN,107
N#CC[C@@H]1O[C@H]1CO,107

**C10H12ClNO (±2 kJ/mol)**

isomer,enthalpy above the lowest of these (kJ/mol)
CN(C)CC(=O)c1ccc(Cl)cc1,0
OCC[C@@H]1CN1c1ccc(Cl)cc1,67
O/N=C(\CCCl)Cc1ccccc1,75
O/N=C(/CCl)CCc1ccccc1,79
COc1ccc([C@@H]2N[C@@H]2CCl)cc1,83
COC[C@@H]1N[C@H]1c1ccc(Cl)cc1,95
COc1ccc(N2C[C@@H]2CCl)cc1,103
COC[C@@H]1CN1c1ccc(Cl)cc1,116

**C8H8O2 (±1.9 kJ/mol)**

isomer,enthalpy above the lowest of these (kJ/mol)
C#C[C@@H]1CCC=C1C(=O)O,0
C#CC1=C[C@@H](CC(=O)O)C1,86
C#C[C@@H]1C=C(OC(C)=O)C1,129
CC#CC1=C[C@@H]1CC(=O)O,170
COC1=C[C@@H]1c1ccco1,205
C#CCC1=C[C@@H]1OC(C)=O,211

**C10H14O2 (±0.9 kJ/mol)**

isomer,enthalpy above the lowest of these (kJ/mol)
C=C/C=C(\C(=O)C=O)C(C)(C)C,0
C=C/C=C(/C(=O)C=O)C(C)(C)C,11